Computed positions (Å), relaxed positions (Å), forces (kcal/mol/Å, ±0.2) and work on the way back, half of force times distance (kcal/mol), distorted molecules. Atoms in the order of the SMILES, hydrogens last

# OCCc1cccc(F)c1

Positions:
O1 2.649 0.037 0.534
C2 2.130 1.345 0.317
C3 0.602 1.221 0.976
C4 -0.230 0.336 0.265
C5 -0.382 -1.004 0.854
C6 -1.235 -1.995 0.245
C7 -1.850 -1.677 -1.098
C8 -1.663 -0.375 -1.451
F9 -2.376 -0.106 -2.768
C10 -0.834 0.633 -1.060
H11 2.065 -0.801 0.238
H12 2.649 1.957 0.893
H13 1.969 1.496 -0.604
H14 0.298 2.265 0.751
H15 0.722 1.080 2.051
H16 0.013 -1.188 1.716
H17 -1.347 -2.926 0.553
H18 -2.529 -2.273 -1.463
H19 -0.695 1.496 -1.302

Relaxed positions:
O1 2.689 0.032 0.542
C2 2.046 1.276 0.341
C3 0.649 1.313 0.955
C4 -0.259 0.301 0.315
C5 -0.421 -0.969 0.868
C6 -1.211 -1.925 0.234
C7 -1.853 -1.630 -0.961
C8 -1.682 -0.365 -1.495
F9 -2.300 -0.061 -2.648
C10 -0.901 0.600 -0.888
H11 2.145 -0.650 0.139
H12 2.680 2.021 0.817
H13 1.984 1.512 -0.726
H14 0.239 2.317 0.829
H15 0.732 1.116 2.024
H16 0.068 -1.206 1.802
H17 -1.331 -2.903 0.675
H18 -2.475 -2.350 -1.473
H19 -0.805 1.572 -1.351

Forces:
O1 1.8 -66.4 -17.8
C2 -104.2 -162.7 131.3
C3 69.4 105.4 -11.8
C4 -46.5 -100.1 -40.0
C5 -92.9 32.2 -158.8
C6 20.0 137.0 -99.5
C7 108.1 63.5 159.6
C8 -41.9 15.2 -130.7
F9 31.3 -4.6 61.9
C10 -0.5 -238.2 178.1
H11 34.3 82.8 16.1
H12 56.4 66.6 45.8
H13 -12.7 41.7 -159.3
H14 -9.7 -6.9 16.1
H15 -4.4 -4.7 -6.7
H16 55.9 -22.6 116.5
H17 -9.4 -89.5 42.6
H18 -75.3 -68.0 -54.5
H19 20.4 219.1 -88.9

Work:
O1 0.1
C2 11.6
C3 6.6
C4 1.4
C5 1.3
C6 5.6
C7 12.3
C8 3.3
F9 4.8
C10 19.3
H11 6.8
H12 1.3
H13 10.0
H14 0.7
H15 0.0
H16 6.8
H17 1.5
H18 0.9
H19 9.4

Sum of the work: 103.5 kcal/mol. Energy above the relaxed shape: 104.3 kcal/mol

# [N-]=[N+]=N/C=C/CO

Positions:
N1 -0.763 -3.809 1.361
N2 -0.600 -2.665 1.289
N3 -0.179 -1.435 1.515
C4 -0.427 -0.734 0.375
C5 0.107 0.669 0.428
C6 0.003 1.476 -0.775
O7 1.399 2.127 -1.207
H8 -0.516 -1.204 -0.613
H9 0.410 0.932 1.361
H10 -0.563 2.358 -0.518
H11 -0.470 0.866 -1.697
H12 1.776 1.301 -1.269

Relaxed positions:
N1 -0.833 -3.759 1.330
N2 -0.533 -2.668 1.334
N3 -0.170 -1.494 1.484
C4 -0.274 -0.679 0.337
C5 0.067 0.609 0.379
C6 -0.022 1.491 -0.822
O7 1.245 2.019 -1.192
H8 -0.648 -1.143 -0.570
H9 0.443 1.036 1.300
H10 -0.641 2.361 -0.614
H11 -0.479 0.944 -1.653
H12 1.845 1.279 -1.311

Forces:
N1 3.2 66.7 -11.6
N2 22.2 -30.8 47.0
N3 -40.5 -89.3 -7.0
C4 83.1 151.9 -30.3
C5 -69.6 -157.8 -63.8
C6 18.0 28.2 -48.6
O7 -97.7 12.4 25.4
H8 -12.9 2.0 12.8
H9 20.6 32.2 53.0
H10 -8.7 6.9 -13.1
H11 26.0 35.4 48.4
H12 56.2 -57.8 -12.1

Work:
N1 1.7
N2 1.8
N3 2.6
C4 11.1
C5 7.7
C6 1.1
O7 7.0
H8 1.2
H9 0.4
H10 1.0
H11 2.3
H12 2.8

Sum of the work: 40.8 kcal/mol. Energy above the relaxed shape: 45.9 kcal/mol

# C=C(C)CC(=O)OC(=O)CCC#N

Positions:
C1 -1.107 -2.320 -3.178
C2 -0.727 -2.374 -1.957
C3 -1.152 -3.570 -0.971
C4 0.221 -1.310 -1.362
C5 -0.605 -0.552 -0.582
O6 -1.617 -0.459 0.121
O7 0.314 0.562 -0.034
C8 0.335 1.201 1.364
O9 -0.079 0.603 2.038
C10 0.864 2.618 1.207
C11 0.711 2.891 2.661
C12 1.361 4.479 2.719
N13 1.833 5.443 2.570
H14 -1.711 -3.119 -3.622
H15 -1.025 -1.501 -3.833
H16 -1.576 -4.448 -1.455
H17 -0.073 -4.111 -0.566
H18 -1.812 -2.914 0.051
H19 0.522 -0.608 -2.352
H20 1.044 -1.801 -1.076
H21 1.793 2.524 0.920
H22 0.215 3.324 0.486
H23 -0.226 2.937 3.149
H24 1.328 2.591 3.510

Relaxed positions:
C1 -1.140 -2.402 -3.174
C2 -0.710 -2.413 -1.913
C3 -1.061 -3.497 -0.940
C4 0.189 -1.321 -1.405
C5 -0.461 -0.443 -0.371
O6 -1.562 -0.519 0.070
O7 0.420 0.584 -0.018
C8 0.341 1.123 1.246
O9 -0.043 0.522 2.202
C10 0.865 2.530 1.240
C11 0.897 3.100 2.653
C12 1.404 4.471 2.652
N13 1.808 5.553 2.623
H14 -1.778 -3.188 -3.552
H15 -0.865 -1.610 -3.857
H16 -1.702 -4.243 -1.403
H17 -0.158 -3.993 -0.579
H18 -1.576 -3.083 -0.073
H19 0.527 -0.674 -2.214
H20 1.089 -1.734 -0.943
H21 1.857 2.531 0.787
H22 0.227 3.127 0.587
H23 -0.100 3.090 3.088
H24 1.530 2.491 3.295

Forces:
C1 -51.6 -31.3 -68.0
C2 22.9 -51.2 84.6
C3 64.1 50.4 56.7
C4 -70.5 -13.8 -192.3
C5 -14.4 170.3 238.8
O6 12.9 -58.5 -86.8
O7 36.3 11.1 -67.6
C8 244.4 363.4 -626.2
O9 -295.8 -419.3 581.2
C10 -142.5 -21.4 32.7
C11 72.6 168.8 51.9
C12 -149.9 -280.6 32.2
N13 110.5 223.9 -30.8
H14 1.8 4.4 8.7
H15 17.9 23.3 -12.2
H16 -20.9 14.0 0.2
H17 -66.2 43.4 -11.9
H18 45.9 -61.6 -74.0
H19 -13.4 -37.9 63.9
H20 69.7 -22.7 48.5
H21 110.6 1.1 -37.1
H22 33.3 -44.8 42.2
H23 -32.5 4.1 -11.4
H24 14.6 -35.2 -23.3

Work:
C1 2.0
C2 3.1
C3 5.6
C4 5.3
C5 33.4
O6 4.3
O7 1.5
C8 23.5
O9 59.3
C10 1.4
C11 24.2
C12 -3.2
N13 10.1
H14 0.1
H15 0.3
H16 2.8
H17 5.5
H18 15.2
H19 5.6
H20 4.0
H21 6.0
H22 6.7
H23 -1.4
H24 5.7

Sum of the work: 221.2 kcal/mol. Energy above the relaxed shape: 228.8 kcal/mol

# C=C[C@H](S/C=C/[N+](=O)[O-])C(F)(F)F

Positions:
C1 1.194 -0.569 1.952
C2 0.193 -1.121 1.269
C3 0.254 -1.340 -0.206
S4 -1.169 -0.831 -1.237
C5 -0.493 1.219 -0.616
C6 -1.006 2.340 -1.127
N7 -0.539 3.618 -0.628
O8 0.328 3.641 0.234
O9 -1.065 4.606 -1.123
C10 0.026 -2.800 -0.561
F11 0.966 -3.560 -0.001
F12 0.076 -3.001 -1.879
F13 -1.161 -3.237 -0.131
H14 1.120 -0.407 3.017
H15 2.113 -0.270 1.464
H16 -0.727 -1.411 1.760
H17 1.235 -1.076 -0.602
H18 0.258 1.296 0.160
H19 -1.759 2.433 -1.890

Relaxed positions:
C1 1.194 -0.569 1.952
C2 0.193 -1.121 1.269
C3 0.254 -1.340 -0.206
S4 -1.014 -0.358 -1.094
C5 -0.493 1.219 -0.616
C6 -1.006 2.340 -1.127
N7 -0.539 3.618 -0.628
O8 0.328 3.641 0.234
O9 -1.065 4.606 -1.123
C10 0.026 -2.800 -0.561
F11 0.966 -3.560 -0.001
F12 0.076 -3.001 -1.879
F13 -1.161 -3.237 -0.131
H14 1.120 -0.407 3.017
H15 2.113 -0.270 1.464
H16 -0.727 -1.411 1.760
H17 1.235 -1.076 -0.602
H18 0.258 1.296 0.160
H19 -1.759 2.433 -1.890

Forces:
C1 0.4 -0.4 -0.6
C2 -8.6 4.7 -3.9
C3 -15.8 -40.7 -13.6
S4 30.0 138.0 34.6
C5 -36.4 -31.4 -29.5
C6 -3.5 -25.6 -3.6
N7 3.8 8.8 1.6
O8 -0.3 -1.3 -0.2
O9 -0.1 -1.4 0.2
C10 30.3 -17.8 20.3
F11 2.2 -9.7 0.1
F12 3.3 -8.3 -0.9
F13 0.3 -6.2 1.4
H14 0.3 -1.1 -0.5
H15 -0.2 0.7 -0.1
H16 0.3 0.0 0.1
H17 -5.4 5.6 -5.8
H18 -0.6 -14.3 -0.3
H19 -0.1 0.7 0.7

Work:
C1 0.0
C2 0.0
C3 0.0
S4 37.4
C5 0.0
C6 0.0
N7 0.0
O8 0.0
O9 0.0
C10 0.0
F11 0.0
F12 0.0
F13 0.0
H14 0.0
H15 0.0
H16 0.0
H17 0.0
H18 0.0
H19 0.0

Sum of the work: 37.4 kcal/mol. Energy above the relaxed shape: 49.2 kcal/mol

# O[C@H]1C[C@H]1[SiH3]

Positions:
O1 0.070 -1.641 -0.811
C2 -0.523 -0.391 -1.031
C3 -1.353 0.219 0.048
C4 0.053 0.738 -0.239
Si5 1.412 0.406 0.981
H6 -0.620 -2.307 -0.822
H7 -0.797 -0.195 -2.060
H8 -2.194 0.833 -0.234
H9 -1.482 -0.364 0.949
H10 0.097 1.688 -0.758
H11 1.709 1.893 1.903
H12 1.012 -0.655 1.923
H13 2.667 0.026 0.307

Relaxed positions:
O1 0.070 -1.641 -0.811
C2 -0.523 -0.391 -1.031
C3 -1.353 0.219 0.048
C4 0.053 0.738 -0.239
Si5 1.412 0.406 0.981
H6 -0.620 -2.307 -0.822
H7 -0.797 -0.195 -2.060
H8 -2.194 0.833 -0.234
H9 -1.482 -0.364 0.949
H10 0.097 1.688 -0.758
H11 1.659 1.645 1.750
H12 1.012 -0.655 1.923
H13 2.667 0.026 0.307

Forces:
O1 0.0 0.1 0.2
C2 0.0 -0.4 0.7
C3 1.0 -0.7 -0.3
C4 0.4 2.7 1.4
Si5 9.0 49.4 29.8
H6 0.0 -0.2 0.0
H7 0.2 0.0 -0.1
H8 -0.4 0.5 -0.1
H9 0.1 -0.1 0.1
H10 0.2 -0.2 0.2
H11 -11.0 -55.0 -34.0
H12 0.4 1.9 0.8
H13 0.1 1.8 1.2

Work:
O1 0.0
C2 0.0
C3 0.0
C4 0.0
Si5 0.0
H6 0.0
H7 0.0
H8 0.0
H9 0.0
H10 0.0
H11 9.7
H12 0.0
H13 0.0

Sum of the work: 9.7 kcal/mol. Energy above the relaxed shape: 12.0 kcal/mol

# NC[SiH2]C1CCC1

Positions:
N1 0.158 -1.598 1.655
C2 1.056 -0.397 1.526
Si3 0.200 1.108 1.054
C4 -0.594 1.157 -0.627
C5 -1.481 -0.114 -1.028
C6 -0.293 -0.719 -1.701
C7 0.444 0.654 -1.654
H8 -0.571 -1.350 2.482
H9 0.646 -2.412 2.008
H10 1.743 -0.267 2.450
H11 1.864 -0.742 0.777
H12 -0.997 1.278 2.066
H13 1.075 2.229 1.287
H14 -1.002 2.170 -0.795
H15 -1.909 -0.605 -0.182
H16 -2.182 0.160 -1.688
H17 0.274 -1.425 -1.031
H18 -0.410 -1.212 -2.592
H19 1.487 0.700 -1.450
H20 0.235 1.179 -2.648

Relaxed positions:
N1 0.135 -1.567 1.720
C2 1.083 -0.453 1.560
Si3 0.176 1.135 1.119
C4 -0.534 1.143 -0.605
C5 -1.446 -0.063 -0.981
C6 -0.239 -0.713 -1.688
C7 0.460 0.664 -1.705
H8 -0.527 -1.357 2.455
H9 0.619 -2.409 2.003
H10 1.708 -0.270 2.443
H11 1.769 -0.695 0.745
H12 -0.906 1.318 2.118
H13 1.134 2.258 1.252
H14 -0.975 2.126 -0.783
H15 -1.901 -0.630 -0.171
H16 -2.219 0.236 -1.689
H17 0.260 -1.414 -1.021
H18 -0.416 -1.194 -2.647
H19 1.527 0.689 -1.481
H20 0.294 1.190 -2.645

Forces:
N1 -55.2 38.8 58.2
C2 75.5 -78.3 15.8
Si3 -67.4 24.5 20.4
C4 6.0 -12.1 2.3
C5 53.2 20.3 65.6
C6 61.5 -0.6 67.2
C7 -42.0 12.8 -66.4
H8 48.1 -19.2 -57.8
H9 6.4 3.6 -0.3
H10 -29.0 5.2 -23.9
H11 -28.2 18.9 14.0
H12 23.5 -4.3 -13.9
H13 12.8 13.1 -2.4
H14 1.2 -11.9 -0.2
H15 -8.1 -13.8 7.9
H16 -64.1 23.3 -55.5
H17 -18.2 12.1 -9.3
H18 -8.5 -19.9 -53.2
H19 19.0 -0.8 5.2
H20 13.5 -11.9 26.2

Work:
N1 3.1
C2 3.5
Si3 1.8
C4 0.3
C5 3.0
C6 2.1
C7 1.4
H8 1.9
H9 -0.1
H10 0.6
H11 1.6
H12 0.6
H13 0.6
H14 0.3
H15 0.2
H16 2.1
H17 0.1
H18 1.3
H19 0.3
H20 0.4

Sum of the work: 25.1 kcal/mol. Energy above the relaxed shape: 25.4 kcal/mol